**Calculated geometry (isolated molecules, Å, at the energy minimum)**

13
C2H7N3Si
H -2.77 -1.40 -0.04
C -0.51 0.17 -0.19
H -0.38 -0.07 -1.25
Si -1.46 -1.23 0.61
H -0.69 -2.49 0.50
H 0.72 0.70 1.50
N 1.85 1.37 -1.34
H 1.46 -0.48 0.43
N 2.14 1.32 -2.43
H -1.11 1.08 -0.15
C 0.84 0.42 0.46
N 1.58 1.55 -0.15
H -1.67 -0.94 2.05
SMILES: [N-]=[N+]=NCC[SiH3]

25
C10H11ClN2O
H 1.72 -3.53 0.66
H 2.00 -1.23 2.45
C -3.04 0.89 0.19
C 1.40 -2.56 1.05
O 2.04 -0.06 -2.41
C -2.07 1.14 1.16
C 1.67 0.29 -1.31
N 2.29 -2.14 2.11
H 0.60 -1.95 -0.94
H 1.57 2.13 -0.25
H -3.49 0.72 -1.90
H -2.34 1.12 2.20
C -2.72 0.91 -1.16
C -0.76 1.39 0.76
H 3.21 -1.99 1.73
C -0.42 1.41 -0.59
H -1.15 1.18 -2.59
C 1.01 1.62 -1.03
C -1.41 1.17 -1.54
H 1.06 2.21 -1.94
C 1.25 -1.63 -0.12
H 0.40 -2.74 1.46
H -0.00 1.58 1.50
Cl -4.66 0.57 0.68
N 1.84 -0.50 -0.16
SMILES: NC/C=N/C(=O)Cc1ccc(Cl)cc1

25
C10H11ClN2O
C -0.41 2.09 1.19
O -2.44 -2.14 -0.64
C -1.20 1.27 0.39
H 0.91 0.81 -2.21
H 1.54 -0.23 1.07
H -2.64 0.17 -1.61
H -2.19 0.99 0.74
C 0.58 -2.32 -0.41
C 0.86 2.44 0.74
N -0.26 -2.14 -1.35
C 0.54 1.17 -1.26
C 1.34 1.99 -0.48
H 1.64 -1.09 2.45
H 0.39 -2.86 1.62
C -1.50 -1.55 -1.13
H -1.27 -0.12 -2.70
C -1.60 -0.13 -1.66
H 2.33 2.28 -0.81
H -0.54 -1.42 1.19
Cl 1.86 3.46 1.73
H -0.76 2.45 2.14
H 1.53 -2.78 -0.66
C -0.74 0.80 -0.84
C 0.42 -1.93 1.04
N 1.59 -1.17 1.44
SMILES: NC/C=N\C(=O)Cc1ccc(Cl)cc1

25
C11H9ClO4
H 1.93 3.20 0.72
O -4.71 -0.11 0.71
C 2.14 2.16 0.49
C 3.36 1.81 -0.07
C -1.99 -0.78 0.08
C -4.43 -0.24 -0.45
H 0.23 1.44 1.14
C 0.41 -1.22 0.65
H 2.92 -1.52 -0.38
H -0.49 -1.10 -1.35
H 0.66 -1.20 2.58
C 2.70 -0.49 -0.14
C 1.19 1.18 0.72
H 0.86 -2.20 0.45
C 1.46 -0.15 0.40
O -2.85 -0.70 -2.15
H 4.62 0.24 -0.81
Cl 4.54 3.04 -0.36
C -3.02 -0.60 -0.94
H -2.28 -0.70 1.11
C 3.66 0.49 -0.38
O -5.30 -0.10 -1.45
O -0.09 -1.17 1.98
C -0.73 -1.04 -0.29
H -4.80 -0.26 -2.27
SMILES: O=C(O)C(=O)/C=C/[C@H](O)c1ccc(Cl)cc1

25
C11H9ClO4
O 0.12 1.02 2.19
C -0.01 1.66 -0.70
H 0.43 -0.49 -2.91
C -1.43 2.74 2.67
H -0.07 -3.56 0.94
O -2.20 3.58 2.31
C 0.03 -2.88 0.10
H 0.76 -1.24 1.29
C -0.78 2.16 0.28
C 0.50 -1.58 0.29
O 2.05 1.10 -1.60
O -1.19 2.44 3.94
H -1.57 2.86 0.04
C -0.30 -3.30 -1.18
H -0.54 1.72 3.94
C 0.31 -1.16 -2.07
C 0.64 -0.71 -0.79
H -0.42 -2.80 -3.26
C 1.14 0.70 -0.58
H 1.60 0.78 0.41
H 2.78 0.47 -1.60
C -0.16 -2.45 -2.27
C -0.60 1.87 1.70
H -0.22 1.96 -1.72
Cl -0.88 -4.91 -1.42
SMILES: O=C(O)C(=O)/C=C\[C@H](O)c1ccc(Cl)cc1

24
C11H10N2O
H -2.30 2.75 -0.61
C 2.95 -0.07 0.55
C -2.76 1.66 1.18
H -3.44 2.42 1.55
C 1.89 -2.19 -0.67
H 3.37 0.80 1.04
C -1.03 -0.25 0.22
C -2.53 0.51 1.92
N 1.61 -0.10 0.46
N 3.81 -0.97 0.10
C 3.25 -2.04 -0.51
H 3.94 -2.79 -0.88
C 1.11 -1.15 -0.15
H 0.53 1.25 -1.70
H -0.94 1.94 -2.39
C -0.53 1.08 -1.86
H -3.03 0.36 2.86
H -0.64 0.20 -2.49
C -1.24 0.89 -0.55
C -1.66 -0.46 1.43
H 1.45 -3.04 -1.15
H -1.47 -1.37 1.98
C -2.12 1.85 -0.04
O -0.23 -1.28 -0.28
SMILES: Cc1ccccc1Oc1ccncn1